Electron affinities of radicals, calculated (isolated molecules, 298.15 K, ±1.9 kJ/mol)

radical: anion, electron affinity (kJ/mol)
- COC(Br)CC[NH]: COC(Br)CC[NH-], 103.4
- COCC(Br)CC[NH]: COCC(Br)CC[NH-], 108.4
- COC(=O)[CH]CCBr: COC(=O)[CH-]CCBr, 197.7